Reaction enthalpies from bond strengths, computed (isolated molecules, 298.15 K, bond dissociation enthalpies in kcal/mol, ±0.5 kcal/mol):

O=CCCC(F)Cl + methane, C → CCCC(F)Cl + formaldehyde, C=O: ΔH 11.1 kcal/mol
  broken: C-C in O=CCCC(F)Cl 84.3, C-H in methane, C 104.7
  formed: C-C in CCCC(F)Cl 89.8, C-H in formaldehyde, C=O 88.1

O=[N+]([O-])c1nsnc1CO + hydrogen fluoride, F → OCc1nsnc1F + O=[NH+][O-]: ΔH 7.5 kcal/mol
  broken: C-N in O=[N+]([O-])c1nsnc1CO 67.1, F-H in hydrogen fluoride, F 136.3
  formed: C-F in OCc1nsnc1F 125.5, N-H in O=[NH+][O-] 70.4

O=C(O)C1CCC1=O + hydrogen fluoride, F → O=C1CCC1F + formic acid, O=CO: ΔH 19.2 kcal/mol
  broken: C-C in O=C(O)C1CCC1=O 84.9, F-H in hydrogen fluoride, F 136.3
  formed: C-F in O=C1CCC1F 103.6, C-H in formic acid, O=CO 98.4